Computed bond lengths and angles (isolated molecules, atoms numbered as in the SMILES, hydrogens last)

C/N=C(/C#N)C[C@@H]1CO1

bond: length (Å)
C1-N2: 1.448
N2=C3: 1.272
C3-C4: 1.454
C4#N5: 1.158
C3-C6: 1.510
C6-C7: 1.510
C7-C8: 1.462
C8-O9: 1.433
O9-C7: 1.424

angle: value (degrees)
C1-N2-C3: 120.5
N2-C3-C4: 116.1
N2-C3-C6: 129.4
C4-C3-C6: 114.4
C3-C4-N5: 175.7
C3-C6-C7: 112.8
C6-C7-C8: 123.4
C6-C7-O9: 116.4
C8-C7-O9: 59.5
C7-C8-O9: 58.9
C8-O9-C7: 61.5

O=[N+]([O-])c1ccc(CC[C@@H](Cl)c2ccco2)cc1

bond: length (Å)
O1=N2: 1.222
N2-O3: 1.222
N2-C4: 1.467
C4:C5: 1.385
C5:C6: 1.389
C6:C7: 1.396
C7-C8: 1.504
C8-C9: 1.530
C9-C10: 1.521
C10-Cl11: 1.814
C10-C12: 1.476
C12:C13: 1.357
C13:C14: 1.431
C14:C15: 1.354
C15:O16: 1.360
C7:C17: 1.397
C17:C18: 1.387
C18:C4: 1.387
O16:C12: 1.361

angle: value (degrees)
O1-N2-O3: 124.8
O1-N2-C4: 117.6
O3-N2-C4: 117.6
N2-C4-C5: 118.9
N2-C4-C18: 118.9
C5-C4-C18: 122.2
C4-C5-C6: 118.5
C5-C6-C7: 121.0
C6-C7-C8: 120.9
C6-C7-C17: 118.8
C8-C7-C17: 120.2
C7-C8-C9: 112.1
C8-C9-C10: 114.0
C9-C10-Cl11: 109.6